Calculated bond strengths (gas phase, 298.15 K, ±0.5 kcal/mol)

C#Cc1ccnc(CO)n1:

bond: radicals formed | bond dissociation enthalpy (kcal/mol)
C-H: C#Cc1ccnc([CH]O)n1 + [H] | 79.8
C-O: C#Cc1ccnc([CH2])n1 + [OH] | 85.8
C-C: C#Cc1ccn[c]n1 + [CH2]O | 100.4
C-H: C#Cc1c[c]nc(CO)n1 + [H] | 107.3
O-H: C#Cc1ccnc(C[O])n1 + [H] | 109.4
C-H: C#Cc1[c]cnc(CO)n1 + [H] | 115.9
C-C: [C]#C + OCc1n[c]ccn1 | 132.3
C-H: [C]#Cc1ccnc(CO)n1 + [H] | 134.1

COc1cnc(Cl)nc1:

C-O: [CH3] + [O]c1cnc(Cl)nc1 | 66.9
C-Cl: COc1cn[c]nc1 + [Cl] | 94.0
C-H: [CH2]Oc1cnc(Cl)nc1 + [H] | 98.6
C-O: C[O] + Clc1nc[c]cn1 | 102.6
C-H: COc1[c]nc(Cl)nc1 + [H] | 106.1

Nc1cnccc1Cl:

N-H: [NH]c1cnccc1Cl + [H] | 91.9
C-Cl: Nc1[c]ccnc1 + [Cl] | 97.7
C-H: Nc1[c]nccc1Cl + [H] | 106.4
C-N: [NH2] + Clc1[c]cncc1 | 107.2
C-H: Nc1cn[c]cc1Cl + [H] | 108.7
C-H: Nc1cnc[c]c1Cl + [H] | 114.3

CN(C)C1CCC(C(C)(C)C)(S(N)(=O)=O)C1:

C-S: CN(C)C1CC[C](C(C)(C)C)C1 + N[S](=O)=O | 67.1
N-S: CN(C)C1CCC([S](=O)=O)(C(C)(C)C)C1 + [NH2] | 73.7
C-C: CN(C)C1CC[C](S(N)(=O)=O)C1 + C[C](C)C | 77.5
C-N: [CH3] + C[N]C1CCC(C(C)(C)C)(S(N)(=O)=O)C1 | 78.4
C-N: C[N]C + CC(C)(C)C1(S(N)(=O)=O)C[CH]CC1 | 79.4
C-C: C[C](C)C1(S(N)(=O)=O)CCC(N(C)C)C1 + [CH3] | 81.8
C-H: CN(C)[C]1CCC(C(C)(C)C)(S(N)(=O)=O)C1 + [H] | 91.3
C-H: [CH2]N(C)C1CCC(C(C)(C)C)(S(N)(=O)=O)C1 + [H] | 92.9
C-H: CN(C)C1[CH]C(C(C)(C)C)(S(N)(=O)=O)CC1 + [H] | 94.3
C-H: CN(C)C1C[CH]C(C(C)(C)C)(S(N)(=O)=O)C1 + [H] | 95.3
C-H: CN(C)C1[CH]CC(C(C)(C)C)(S(N)(=O)=O)C1 + [H] | 99.8
C-H: [CH2]C(C)(C)C1(S(N)(=O)=O)CCC(N(C)C)C1 + [H] | 102.0
N-H: CN(C)C1CCC(C(C)(C)C)(S([NH])(=O)=O)C1 + [H] | 105.2

COC(=O)c1cc(F)cc(CO)c1:

C-O: [CH2]c1cc(F)cc(C(=O)OC)c1 + [OH] | 81.6
C-H: COC(=O)c1cc(F)cc([CH]O)c1 + [H] | 82.7
C-O: [CH3] + [O]C(=O)c1cc(F)cc(CO)c1 | 88.3
C-H: [CH2]OC(=O)c1cc(F)cc(CO)c1 + [H] | 99.3
C-C: COC(=O)c1c[c]cc(F)c1 + [CH2]O | 99.8
C-O: C[O] + O=[C]c1cc(F)cc(CO)c1 | 101.1
O-H: COC(=O)c1cc(F)cc(C[O])c1 + [H] | 105.0
C-C: CO[C]=O + OCc1c[c]cc(F)c1 | 107.6
C-H: COC(=O)c1[c]c(CO)cc(F)c1 + [H] | 115.0
C-H: COC(=O)c1cc(F)[c]c(CO)c1 + [H] | 115.7
C-H: COC(=O)c1[c]c(F)cc(CO)c1 + [H] | 116.5
C-F: COC(=O)c1c[c]cc(CO)c1 + [F] | 126.3

CCOC(=O)c1cccc(Br)c1:

C-Br: CCOC(=O)c1c[c]ccc1 + [Br] | 81.9
C-C: [CH3] + [CH2]OC(=O)c1cccc(Br)c1 | 90.4
C-O: [CH2]C + [O]C(=O)c1cccc(Br)c1 | 90.4
C-H: C[CH]OC(=O)c1cccc(Br)c1 + [H] | 97.7
C-O: CC[O] + O=[C]c1cccc(Br)c1 | 101.1
C-H: [CH2]COC(=O)c1cccc(Br)c1 + [H] | 103.0
C-C: CCO[C]=O + Brc1c[c]ccc1 | 107.1
C-H: CCOC(=O)c1c[c]cc(Br)c1 + [H] | 113.1
C-H: CCOC(=O)c1cc[c]c(Br)c1 + [H] | 114.1
C-H: CCOC(=O)c1[c]ccc(Br)c1 + [H] | 114.5
C-H: CCOC(=O)c1[c]c(Br)ccc1 + [H] | 115.0